Computed conformers of C=C(C)C[C@@H](C=O)C(C)C (isolated molecules, atoms numbered as in the SMILES, hydrogens last, from a machine-learned potential, ±0.1 kcal/mol):

conformer: shape, relative energy (kcal/mol)
1: C1-C2-C4-C5 121°; C2-C4-C5-C6 179°; C4-C5-C6-O7 3°; C4-C5-C8-C9 -66°, 0.00
2: C1-C2-C4-C5 10°; C2-C4-C5-C6 61°; C4-C5-C6-O7 -135°; C4-C5-C8-C9 178°, 0.26
3: C1-C2-C4-C5 -115°; C2-C4-C5-C6 58°; C4-C5-C6-O7 -140°; C4-C5-C8-C9 -69°, 0.41
4: C1-C2-C4-C5 123°; C2-C4-C5-C6 171°; C4-C5-C6-O7 3°; C4-C5-C8-C9 -48°, 0.44
5: C1-C2-C4-C5 -112°; C2-C4-C5-C6 71°; C4-C5-C6-O7 138°; C4-C5-C8-C9 73°, 0.62